## Calculated isomers of C19H17NO (isolated molecules, 298.15 K, machine-learned potential, ±0.3 kcal/mol)

isomer	ΔH relative to the lowest isomer listed (kcal/mol)
CNc1cc(/C=C/c2cccc(O)c2)cc2ccccc12	0.0
CNc1cc(/C=C\c2cccc(O)c2)cc2ccccc12	2.1